# Conformers of Sc1cnn(C#Cc2nnon2)c1 (computed, gas phase, atoms numbered as in the SMILES, hydrogens last, ±0.1 kcal/mol)

conformer: shape, energy above the lowest (kcal/mol)
1: H14-S1-C2-C3 81°, 0.00
2: H14-S1-C2-C3 -2°, 0.76
3: H14-S1-C2-C3 -179°, 0.93